Computed tautomers (isolated molecules, 298.15 K, ±0.5 kcal/mol)

tautomer A,tautomer B,ΔH (A to B) (kcal/mol),ΔG (A to B) (kcal/mol),B at equilibrium (%)
C=C(O)ON1CCC(N(C)C)C1,CC(=O)ON1CCC(N(C)C)C1,-22.1,-23.0,>99
C=C(O)ON1CCC(O)C1,CC(=O)ON1CCC(O)C1,-22.8,-23.6,>99
C=C(O)ON1CCC(S)C1,CC(=O)ON1CCC(S)C1,-22.2,-22.8,>99
C=C(O)ON1CCC(c2ccccc2)C1,CC(=O)ON1CCC(c2ccccc2)C1,-22.3,-23.1,>99
CC(C)(C)C1CCN(C(=N)O)C1,CC(C)(C)C1CCN(C(N)=O)C1,-14.8,-14.7,>99
CC(C)(C)N1CCC(=C(O)O)C1,CC(C)(C)N1CCC(C(=O)O)C1,-26.6,-25.3,>99
CC(C)(C)N1CCC(=[N+]([O-])O)C1,CC(C)(C)N1CCC([N+](=O)[O-])C1,-10.3,-10.2,>99
CC(C)N1CCC(=C(O)O)C1,CC(C)N1CCC(C(=O)O)C1,-26.0,-24.8,>99